## Calculated conformers (isolated molecules, atoms numbered as in the SMILES, hydrogens last, ±0.4 kJ/mol)

### OC[C@@H](Oc1cccc2ncncc12)c1csnn1

conformer: shape, energy above the lowest (kJ/mol)
1: H20-O1-C2-C3 -58°; O1-C2-C3-O4 63°; C2-C3-O4-C5 -167°; C3-O4-C5-C6 1°; C2-C3-C15-C16 -86°, 0.00
2: H20-O1-C2-C3 -62°; O1-C2-C3-O4 62°; C2-C3-O4-C5 -167°; C3-O4-C5-C6 73°; C2-C3-C15-C16 140°, 8.97
3: H20-O1-C2-C3 -66°; O1-C2-C3-O4 -175°; C2-C3-O4-C5 -167°; C3-O4-C5-C6 -1°; C2-C3-C15-C16 -70°, 9.18
4: H20-O1-C2-C3 78°; O1-C2-C3-O4 -178°; C2-C3-O4-C5 -170°; C3-O4-C5-C6 68°; C2-C3-C15-C16 166°, 10.93
5: H20-O1-C2-C3 72°; O1-C2-C3-O4 163°; C2-C3-O4-C5 70°; C3-O4-C5-C6 1°; C2-C3-C15-C16 -166°; hydrogen bond O1-H···N19 2.18 Å, 11.83

### CN(C)[C@@H](O)/C=C\C(=O)CC#N

1: C1-N2-C4-O5 -52°; N2-C4-O5-H20 -163°; N2-C4-C6-C7 168°; C6-C7-C8-O9 11°; C7-C8-C10-C11 35°; hydrogen bond O5-H···O9 1.97 Å, 0.00
2: C1-N2-C4-O5 65°; N2-C4-O5-H20 79°; N2-C4-C6-C7 -106°; C6-C7-C8-O9 9°; C7-C8-C10-C11 39°; hydrogen bond O5-H···O9 1.78 Å, 2.42
3: C1-N2-C4-O5 164°; N2-C4-O5-H20 -50°; N2-C4-C6-C7 94°; C6-C7-C8-O9 4°; C7-C8-C10-C11 48°, 3.99
4: C1-N2-C4-O5 -68°; N2-C4-O5-H20 -50°; N2-C4-C6-C7 98°; C6-C7-C8-O9 -7°; C7-C8-C10-C11 -41°, 5.29
5: C1-N2-C4-O5 48°; N2-C4-O5-H20 68°; N2-C4-C6-C7 -51°; C6-C7-C8-O9 -57°; C7-C8-C10-C11 -36°; hydrogen bond O5-H···O9 1.95 Å, 6.37

### N#CCC[C@@](N)(O)c1ccc(C#N)cc1

1: C2-C3-C4-C5 -177°; C3-C4-C5-N6 62°; C4-C5-N6-H20 63°; C4-C5-O7-H22 177°; C4-C5-C8-C9 99°, 0.00
2: C2-C3-C4-C5 63°; C3-C4-C5-N6 -76°; C4-C5-N6-H20 62°; C4-C5-O7-H22 -177°; C4-C5-C8-C9 86°, 0.57
3: C2-C3-C4-C5 -79°; C3-C4-C5-N6 -179°; C4-C5-N6-H20 -174°; C4-C5-O7-H22 -178°; C4-C5-C8-C9 76°, 1.53
4: C2-C3-C4-C5 175°; C3-C4-C5-N6 178°; C4-C5-N6-H20 175°; C4-C5-O7-H22 -64°; C4-C5-C8-C9 -107°, 1.74
5: C2-C3-C4-C5 -58°; C3-C4-C5-N6 77°; C4-C5-N6-H20 -62°; C4-C5-O7-H22 -169°; C4-C5-C8-C9 -71°, 4.59